Bonds broken and formed, computed (isolated molecules, 298.15 K, bond dissociation enthalpies in kJ/mol, machine-learned potential, ±3 kJ/mol)

COC(=O)c1cc(C(C)(C)C)cc(Br)n1 + O -> COC(=O)O + CC(C)(C)c1ccnc(Br)c1: ΔH -1 kJ/mol
  broken: C-C in COC(=O)c1cc(C(C)(C)C)cc(Br)n1 424, O-H in O 496
  formed: C-O in COC(=O)O 468, C-H in CC(C)(C)c1ccnc(Br)c1 453